Bond lengths and angles, calculated (isolated molecules, atoms numbered as in the SMILES, hydrogens last)

**O=C(NC(F)(F)F)N(C(=O)c1cn[nH]n1)c1nnon1**

bond	length (Å)
O1=C2	1.200
C2-N3	1.357
N3-C4	1.412
C4-F5	1.331
C4-F6	1.325
C4-F7	1.328
C2-N8	1.440
N8-C9	1.394
C9=O10	1.216
C9-C11	1.475
C11:C12	1.404
C12:N13	1.327
N13:N14	1.326
N14:N15	1.312
N8-C16	1.401
C16:N17	1.375
N17:N18	1.248
N18:O19	1.412
O19:N20	1.343
N15:C11	1.337
N20:C16	1.294
N3-H21	1.013
C12-H22	1.074
N14-H23	1.006

angle	value (degrees)
O1-C2-N3	126.0
O1-C2-N8	119.0
N3-C2-N8	115.0
C2-N3-C4	121.0
N3-C4-F5	107.3
N3-C4-F6	112.4
N3-C4-F7	112.7
F5-C4-F6	108.5
F5-C4-F7	108.2
F6-C4-F7	107.6
C2-N8-C9	126.1
C2-N8-C16	112.3
C9-N8-C16	121.5
N8-C9-O10	122.2

**O=C(NC(F)(F)F)N(CCO)c1nnnc(F)c1OC(F)(F)F**

bond	length (Å)
O1=C2	1.207
C2-N3	1.374
N3-C4	1.411
C4-F5	1.332
C4-F6	1.333
C4-F7	1.324
C2-N8	1.413
N8-C9	1.472
C9-C10	1.510
C10-O11	1.422
N8-C12	1.383
C12:N13	1.348
N13:N14	1.310
N14:N15	1.318
N15:C16	1.317
C16-F17	1.311
C16:C18	1.380
C18-O19	1.375
O19-C20	1.368
C20-F21	1.328
C20-F22	1.325
C20-F23	1.312
C18:C12	1.396
N3-H24	1.013
C9-H25	1.084
C9-H26	1.083
C10-H27	1.093
C10-H28	1.092
O11-H29	0.958

angle	value (degrees)
O1-C2-N3	123.4
O1-C2-N8	120.1
N3-C2-N8	116.4
C2-N3-C4	119.5
N3-C4-F5	113.6
N3-C4-F6	107.4
N3-C4-F7	112.1
F5-C4-F6	107.5
F5-C4-F7	107.6
F6-C4-F7	108.6
C2-N8-C9	113.9
C2-N8-C12	125.8
C9-N8-C12	119.0
N8-C9-C10	110.5

**O=C(NC(F)(F)F)Oc1nnon1**

bond	length (Å)
O1=C2	1.189
C2-N3	1.360
N3-C4	1.413
C4-F5	1.330
C4-F6	1.325
C4-F7	1.324
C2-O8	1.385
O8-C9	1.344
C9:N10	1.371
N10:N11	1.253
N11:O12	1.399
O12:N13	1.351
N13:C9	1.294
N3-H14	1.004

angle	value (degrees)
O1-C2-N3	127.9
O1-C2-O8	124.4
N3-C2-O8	107.6
C2-N3-C4	121.8
N3-C4-F5	107.3
N3-C4-F6	112.4
N3-C4-F7	112.2
F5-C4-F6	108.6
F5-C4-F7	108.7
F6-C4-F7	107.6
C2-O8-C9	114.1
O8-C9-N10	123.0
O8-C9-N13	123.8
N10-C9-N13	113.2

**O=C(NC(F)(F)F)c1ccc2nn[nH]c2n1**

bond	length (Å)
O1=C2	1.209
C2-N3	1.369
N3-C4	1.406
C4-F5	1.334
C4-F6	1.328
C4-F7	1.328
C2-C8	1.504
C8:C9	1.408
C9:C10	1.382
C10:C11	1.395
C11:N12	1.375
N12:N13	1.292
N13:N14	1.353
N14:C15	1.355
C15:N16	1.330
N16:C8	1.333
C15:C11	1.398
N3-H17	1.007
C9-H18	1.079
C10-H19	1.080
N14-H20	1.004

angle	value (degrees)
O1-C2-N3	124.3
O1-C2-C8	122.5
N3-C2-C8	113.2
C2-N3-C4	123.1
N3-C4-F5	107.8
N3-C4-F6	112.6
N3-C4-F7	112.7
F5-C4-F6	108.2
F5-C4-F7	108.1
F6-C4-F7	107.4
C2-C8-C9	117.9
C2-C8-N16	116.8
C9-C8-N16	125.3
C8-C9-C10	120.1